**Calculated electron affinities of radicals (gas phase, 298.15 K, from a machine-learned potential, ±2 kJ/mol)**

| radical | anion | electron affinity (kJ/mol) |
| --- | --- | --- |
| FC1=N[N]C(c2ccccc2)=C1 | Fc1cc(-c2ccccc2)[n-]n1 | 301.1 |
| CN(C[O])C(=O)CCCl | CN(C[O-])C(=O)CCCl | 278.9 |